Computed enthalpies of isomers (gas phase, 298.15 K):

C8H15FO2S (±0.2 kcal/mol):

| isomer | ΔH relative to the lowest isomer listed (kcal/mol) |
| --- | --- |
| CS(=O)(=O)[C@H]1CC[C@H](CF)CC1 | 0.0 |
| CS(=O)(=O)[C@H]1CC[C@@H](CF)CC1 | 1.3 |

C11H12N2O (±0.2 kcal/mol):

| isomer | ΔH relative to the lowest isomer listed (kcal/mol) |
| --- | --- |
| O=C1N[C@@H](c2ccncc2)[C@@H]1C1CC1 | 0.0 |
| O=C1N[C@@H](c2ccncc2)[C@H]1C1CC1 | 0.3 |

C5H8N4O (±0.5 kcal/mol):

| isomer | ΔH relative to the lowest isomer listed (kcal/mol) |
| --- | --- |
| CC(=O)n1cnnc1CN | 0.0 |
| CC(C)C(=O)n1cnnn1 | 17.3 |
| NCc1cnc(NO)cn1 | 32.4 |
| NCCOc1cnnnc1 | 48.5 |

C12H18S (±0.6 kcal/mol):

| isomer | ΔH relative to the lowest isomer listed (kcal/mol) |
| --- | --- |
| CC(C)(C)CCc1cccc(S)c1 | 0.0 |
| CSc1cccc(CC(C)(C)C)c1 | 0.4 |
| CSCC(C)(C)Cc1ccccc1 | 2.5 |
| CSc1cccc(CCC(C)C)c1 | 3.1 |
| CSCCCCCc1ccccc1 | 7.1 |
| C#C[C@@H]1CC[C@@H]2C[C@@H](SC)CC[C@H]21 | 40.3 |
| C#C[C@@H]1CC[C@H]2SCCCCC[C@@H]12 | 45.9 |
| C=C[C@@H](S/C=C\C1CC1)C1CCC1 | 73.1 |

C12H12O3 (±0.2 kcal/mol):

| isomer | ΔH relative to the lowest isomer listed (kcal/mol) |
| --- | --- |
| CC(=O)c1cccc(/C=C/CC(=O)O)c1 | 0.0 |
| CC(=O)c1cccc(/C=C\CC(=O)O)c1 | 0.5 |

C14H27FN2OS (±0.8 kcal/mol):

| isomer | ΔH relative to the lowest isomer listed (kcal/mol) |
| --- | --- |
| CC(C)[C@@H]1C[C@@H](S[C@]2(F)CCCCNC2)C[C@H]1NO | 0.0 |
| C[C@@H]1[C@@H]2CCCS[C@@]([C@H](C)NO)(N(C)C)[C@H]2C[C@H]1F | 12.5 |

C11H8F4O (±0.3 kcal/mol):

| isomer | ΔH relative to the lowest isomer listed (kcal/mol) |
| --- | --- |
| C=C(/C=C/c1ccc(F)cc1)OC(F)(F)F | 0.0 |
| C=C(/C=C\c1ccc(F)cc1)OC(F)(F)F | 5.1 |

C4H9NO2S (±0.18 kcal/mol):

| isomer | ΔH relative to the lowest isomer listed (kcal/mol) |
| --- | --- |
| C/C(N)=C/S(C)(=O)=O | 0.0 |
| C/C(N)=C\S(C)(=O)=O | 5.0 |